# Calculated conformers (gas phase, atoms numbered as in the SMILES, hydrogens last, ±0.1 kcal/mol)

## CC[C@H](N)[C@@H](CCCO/C=N/OC)c1cccc(S)c1C

conformer	shape	ΔE (kcal/mol)
1	C1-C2-C3-N4 -62°; C2-C3-N4-H28 60°; C2-C3-C5-C6 177°; C3-C5-C6-C7 62°; C5-C6-C7-C8 -90°	0.00
2	C1-C2-C3-N4 -61°; C2-C3-N4-H28 64°; C2-C3-C5-C6 -178°; C3-C5-C6-C7 -176°; C5-C6-C7-C8 178°	0.06
3	C1-C2-C3-N4 60°; C2-C3-N4-H28 165°; C2-C3-C5-C6 178°; C3-C5-C6-C7 175°; C5-C6-C7-C8 174°	1.40
4	C1-C2-C3-N4 67°; C2-C3-N4-H28 -72°; C2-C3-C5-C6 87°; C3-C5-C6-C7 -169°; C5-C6-C7-C8 -178°	2.86
5	C1-C2-C3-N4 -165°; C2-C3-N4-H28 -67°; C2-C3-C5-C6 -70°; C3-C5-C6-C7 -58°; C5-C6-C7-C8 -174°	4.57

## CC[C@H](N)[C@@H](CCCO/C=N\OC)c1cccc(S)c1C

conformer	shape	ΔE (kcal/mol)
1	C1-C2-C3-N4 64°; C2-C3-N4-H28 178°; C2-C3-C5-C6 -168°; C3-C5-C6-C7 -167°; C5-C6-C7-C8 71°	0.00
2	C1-C2-C3-N4 64°; C2-C3-N4-H28 165°; C2-C3-C5-C6 -177°; C3-C5-C6-C7 -175°; C5-C6-C7-C8 178°	0.82
3	C1-C2-C3-N4 -69°; C2-C3-N4-H28 -65°; C2-C3-C5-C6 61°; C3-C5-C6-C7 -179°; C5-C6-C7-C8 56°	0.98
4	C1-C2-C3-N4 68°; C2-C3-N4-H28 -72°; C2-C3-C5-C6 179°; C3-C5-C6-C7 59°; C5-C6-C7-C8 176°	1.45
5	C1-C2-C3-N4 -64°; C2-C3-N4-H28 59°; C2-C3-C5-C6 -56°; C3-C5-C6-C7 -56°; C5-C6-C7-C8 -174°	2.12

## CC[C@H](N)[C@H]1C[C@H](CCN2CCCC[C@H](OC)C2)N[C@@H]1C(=O)CO

conformer	shape	ΔE (kcal/mol)
1	C1-C2-C3-N4 -64°; C2-C3-N4-H31 -66°; C2-C3-C5-C6 71°; C6-C7-C8-C9 87°; C7-C8-C9-N10 -56°; hydrogen bond N19-H···O22 2.22 Å; hydrogen bond O24-H···O22 2.04 Å	0.00
2	C1-C2-C3-N4 -63°; C2-C3-N4-H31 171°; C2-C3-C5-C6 72°; C6-C7-C8-C9 62°; C7-C8-C9-N10 -175°; hydrogen bond O24-H···O22 2.02 Å	2.21
3	C1-C2-C3-N4 177°; C2-C3-N4-H31 45°; C2-C3-C5-C6 62°; C6-C7-C8-C9 -180°; C7-C8-C9-N10 176°; hydrogen bond O24-H···O22 2.01 Å	2.69
4	C1-C2-C3-N4 -62°; C2-C3-N4-H31 65°; C2-C3-C5-C6 64°; C6-C7-C8-C9 177°; C7-C8-C9-N10 176°; hydrogen bond O24-H···O22 2.05 Å	2.88
5	C1-C2-C3-N4 64°; C2-C3-N4-H31 58°; C2-C3-C5-C6 84°; C6-C7-C8-C9 -69°; C7-C8-C9-N10 162°; hydrogen bond O24-H···O22 2.04 Å	3.98

## CC[C@H](N)[C@H]1C[C@H](CCN2CCCC[C@@H](OC)C2)N[C@@H]1C(=O)CO

conformer	shape	ΔE (kcal/mol)
1	C1-C2-C3-N4 -176°; C2-C3-N4-H31 51°; C2-C3-C5-C6 154°; C6-C7-C8-C9 54°; C7-C8-C9-N10 48°; hydrogen bond N19-H···O22 2.18 Å; hydrogen bond O24-H···O22 2.01 Å	0.00
2	C1-C2-C3-N4 62°; C2-C3-N4-H31 172°; C2-C3-C5-C6 -175°; C6-C7-C8-C9 58°; C7-C8-C9-N10 44°; hydrogen bond O24-H···N19 1.95 Å	0.45
3	C1-C2-C3-N4 52°; C2-C3-N4-H31 67°; C2-C3-C5-C6 -49°; C6-C7-C8-C9 59°; C7-C8-C9-N10 47°; hydrogen bond O24-H···O22 2.00 Å	1.23
4	C1-C2-C3-N4 -62°; C2-C3-N4-H31 -56°; C2-C3-C5-C6 178°; C6-C7-C8-C9 63°; C7-C8-C9-N10 173°; hydrogen bond N19-H···O22 2.18 Å; hydrogen bond O24-H···O22 2.03 Å	1.81
5	C1-C2-C3-N4 -61°; C2-C3-N4-H31 -56°; C2-C3-C5-C6 180°; C6-C7-C8-C9 65°; C7-C8-C9-N10 -180°; hydrogen bond N19-H···O22 2.18 Å; hydrogen bond O24-H···O22 2.03 Å	2.21

## CC[C@H](N)[C@H]1C[C@@H](CCN2CCCC[C@H](OC)C2)N[C@H]1C(=O)CO

conformer	shape	ΔE (kcal/mol)
1	C1-C2-C3-N4 -65°; C2-C3-N4-H31 160°; C2-C3-C5-C6 69°; C6-C7-C8-C9 -67°; C7-C8-C9-N10 -176°; hydrogen bond N4-H···O22 2.18 Å; hydrogen bond O24-H···O22 2.04 Å	0.00
2	C1-C2-C3-N4 -63°; C2-C3-N4-H31 -66°; C2-C3-C5-C6 69°; C6-C7-C8-C9 -175°; C7-C8-C9-N10 -179°; hydrogen bond N4-H···O22 2.20 Å; hydrogen bond O24-H···O22 2.05 Å	0.70
3	C1-C2-C3-N4 -60°; C2-C3-N4-H31 69°; C2-C3-C5-C6 74°; C6-C7-C8-C9 179°; C7-C8-C9-N10 170°; hydrogen bond N4-H···N19 2.28 Å; hydrogen bond O24-H···O22 2.02 Å	1.35
4	C1-C2-C3-N4 -65°; C2-C3-N4-H31 -54°; C2-C3-C5-C6 171°; C6-C7-C8-C9 -179°; C7-C8-C9-N10 172°; hydrogen bond O24-H···O22 2.01 Å	1.94
5	C1-C2-C3-N4 -59°; C2-C3-N4-H31 70°; C2-C3-C5-C6 75°; C6-C7-C8-C9 -70°; C7-C8-C9-N10 176°; hydrogen bond N4-H···N19 2.26 Å; hydrogen bond O24-H···O22 2.02 Å	2.40

## CC[C@H](N)[C@H]1C[C@@H](CCN2CCCC[C@@H](OC)C2)N[C@H]1C(=O)CO

conformer	shape	ΔE (kcal/mol)
1	C1-C2-C3-N4 -63°; C2-C3-N4-H31 81°; C2-C3-C5-C6 69°; C6-C7-C8-C9 -58°; C7-C8-C9-N10 -47°; hydrogen bond O24-H···O22 2.00 Å	0.00
2	C1-C2-C3-N4 -62°; C2-C3-N4-H31 -49°; C2-C3-C5-C6 69°; C6-C7-C8-C9 177°; C7-C8-C9-N10 -177°; hydrogen bond O24-H···N19 1.90 Å	2.26
3	C1-C2-C3-N4 -76°; C2-C3-N4-H31 172°; C2-C3-C5-C6 -64°; C6-C7-C8-C9 -63°; C7-C8-C9-N10 -51°; hydrogen bond O24-H···N19 1.91 Å	3.85
4	C1-C2-C3-N4 -178°; C2-C3-N4-H31 159°; C2-C3-C5-C6 -87°; C6-C7-C8-C9 -70°; C7-C8-C9-N10 67°; hydrogen bond O24-H···N4 1.83 Å	4.73
5	C1-C2-C3-N4 -177°; C2-C3-N4-H31 75°; C2-C3-C5-C6 62°; C6-C7-C8-C9 -157°; C7-C8-C9-N10 -53°; hydrogen bond O24-H···N19 1.91 Å	5.61